Conformers, computed (isolated molecules, atoms numbered as in the SMILES, hydrogens last, machine-learned potential, ±0.4 kJ/mol)

CC(=O)OC(=O)c1ccnnn1

conformer	shape	ΔE (kJ/mol)
1	C1-C2-O4-C5 -159°; C2-O4-C5-O6 -136°; O4-C5-C7-C8 -166°	0.00
2	C1-C2-O4-C5 84°; C2-O4-C5-O6 0°; O4-C5-C7-C8 -170°	11.23
3	C1-C2-O4-C5 -180°; C2-O4-C5-O6 1°; O4-C5-C7-C8 -180°	12.98
4	C1-C2-O4-C5 -36°; C2-O4-C5-O6 -8°; O4-C5-C7-C8 12°	16.37
5	C1-C2-O4-C5 148°; C2-O4-C5-O6 -28°; O4-C5-C7-C8 -13°	19.24

CC(=O)OC(=O)c1cnnc(F)c1C

conformer	shape	ΔE (kJ/mol)
1	C1-C2-O4-C5 148°; C2-O4-C5-O6 -26°; O4-C5-C7-C8 -11°	0.00
2	C1-C2-O4-C5 175°; C2-O4-C5-O6 117°; O4-C5-C7-C8 -29°	1.24
3	C1-C2-O4-C5 -47°; C2-O4-C5-O6 -10°; O4-C5-C7-C8 9°	1.97
4	C1-C2-O4-C5 43°; C2-O4-C5-O6 10°; O4-C5-C7-C8 -161°	5.58
5	C1-C2-O4-C5 -175°; C2-O4-C5-O6 -130°; O4-C5-C7-C8 -148°	6.91